Electron affinities of radicals (calculated, isolated molecules, 298.15 K, from a machine-learned potential, ±2 kJ/mol)

| radical | anion | electron affinity (kJ/mol) |
| --- | --- | --- |
| N#C[CH]C(O)C=Cc1cccs1 | N#C[CH-]C(O)C=Cc1cccs1 | 206.7 |
| N#CCC([O])C=Cc1cccs1 | N#CCC([O-])C=Cc1cccs1 | 287.2 |